Computed reaction enthalpies from bond strengths (gas phase, 298.15 K, bond dissociation enthalpies in kcal/mol, from a machine-learned potential, ±0.4 kcal/mol)

CSCOCBr + S (hydrogen sulfide) -> CS (methanethiol) + SCOCBr
Broken: C-S in CSCOCBr 74.3, S-H in S (hydrogen sulfide) 90.9
Formed: C-S in CS (methanethiol) 74.4, S-H in SCOCBr 87.1
ΔH = 165.2 - 161.5 = 3.7 kcal/mol